# Calculated conformers (gas phase, atoms numbered as in the SMILES, hydrogens last, machine-learned potential, ±0.1 kcal/mol)

## O=C(OC(F)(F)F)[C@H]1CN[C@@H](C(F)F)C1

{"conformer": "1", "shape": "O1-C2-O3-C4 2°; C2-O3-C4-F5 179°; O1-C2-C8-C9 -116°; N10-C11-C12-F13 -179°", "delta_e_kcal_per_mol": 0.00}
{"conformer": "2", "shape": "O1-C2-O3-C4 2°; C2-O3-C4-F5 179°; O1-C2-C8-C9 -95°; N10-C11-C12-F13 -55°", "delta_e_kcal_per_mol": 1.71}
{"conformer": "3", "shape": "O1-C2-O3-C4 0°; C2-O3-C4-F5 -61°; O1-C2-C8-C9 -115°; N10-C11-C12-F13 58°", "delta_e_kcal_per_mol": 1.82}
{"conformer": "4", "shape": "O1-C2-O3-C4 1°; C2-O3-C4-F5 -61°; O1-C2-C8-C9 -100°; N10-C11-C12-F13 -59°", "delta_e_kcal_per_mol": 1.92}
{"conformer": "5", "shape": "O1-C2-O3-C4 -1°; C2-O3-C4-F5 -61°; O1-C2-C8-C9 -63°; N10-C11-C12-F13 -57°", "delta_e_kcal_per_mol": 1.98}

## C#C[C@](N)(C#N)CCCl

{"conformer": "1", "shape": "C2-C3-N4-H11 -175°; C2-C3-C7-C8 61°; C3-C7-C8-Cl9 -180°", "delta_e_kcal_per_mol": 0.00}
{"conformer": "2", "shape": "C2-C3-N4-H11 -60°; C2-C3-C7-C8 176°; C3-C7-C8-Cl9 180°", "delta_e_kcal_per_mol": 0.35}
{"conformer": "3", "shape": "C2-C3-N4-H11 -67°; C2-C3-C7-C8 -64°; C3-C7-C8-Cl9 177°", "delta_e_kcal_per_mol": 1.46}
{"conformer": "4", "shape": "C2-C3-N4-H11 -174°; C2-C3-C7-C8 48°; C3-C7-C8-Cl9 70°", "delta_e_kcal_per_mol": 1.96}
{"conformer": "5", "shape": "C2-C3-N4-H11 -49°; C2-C3-C7-C8 -175°; C3-C7-C8-Cl9 92°", "delta_e_kcal_per_mol": 2.00}

## C=CCOC(=O)OCSC

{"conformer": "1", "shape": "C1-C2-C3-O4 1°; C2-C3-O4-C5 -179°; C3-O4-C5-O6 0°; O4-C5-O7-C8 -174°; C5-O7-C8-S9 82°", "delta_e_kcal_per_mol": 0.00}
{"conformer": "2", "shape": "C1-C2-C3-O4 -117°; C2-C3-O4-C5 -79°; C3-O4-C5-O6 -2°; O4-C5-O7-C8 178°; C5-O7-C8-S9 174°", "delta_e_kcal_per_mol": 0.99}
{"conformer": "3", "shape": "C1-C2-C3-O4 0°; C2-C3-O4-C5 177°; C3-O4-C5-O6 0°; O4-C5-O7-C8 179°; C5-O7-C8-S9 178°", "delta_e_kcal_per_mol": 1.10}
{"conformer": "4", "shape": "C1-C2-C3-O4 -125°; C2-C3-O4-C5 180°; C3-O4-C5-O6 -1°; O4-C5-O7-C8 178°; C5-O7-C8-S9 178°", "delta_e_kcal_per_mol": 1.18}
{"conformer": "5", "shape": "C1-C2-C3-O4 -125°; C2-C3-O4-C5 -176°; C3-O4-C5-O6 0°; O4-C5-O7-C8 -179°; C5-O7-C8-S9 -178°", "delta_e_kcal_per_mol": 1.22}